Reaction enthalpies from bond strengths (calculated, isolated molecules, 298.15 K, bond dissociation enthalpies in kJ/mol, machine-learned potential, ±2 kJ/mol)

CSC1CC(CCO)C1 + C -> CO + CCC1CC(SC)C1: ΔH 23.5 kJ/mol
  broken: O-C in CSC1CC(CCO)C1 394.3, C-H in C 438.0
  formed: O-C in CO 384.1, C-H in CCC1CC(SC)C1 424.7